Calculated deprotonation enthalpy by substituent (isolated molecules, 298.15 K, from a machine-learned potential, ±0.6 kcal/mol):

substituent: molecule, product, deprotonation enthalpy (kcal/mol)
methylthio: CSC(O)(O)Cc1ccc(C)cc1, CSC([O-])(O)Cc1ccc(C)cc1, 343.7
methyl: Cc1ccc(CC(C)(O)O)cc1, Cc1ccc(CC(C)([O-])O)cc1, 360.1
2-oxopropyl: CC(=O)CC(O)(O)Cc1ccc(C)cc1, CC(=O)CC([O-])(O)Cc1ccc(C)cc1, 352.4
cyclopropyl: Cc1ccc(CC(O)(O)C2CC2)cc1, Cc1ccc(CC([O-])(O)C2CC2)cc1, 357.1
H: Cc1ccc(CC(O)O)cc1, Cc1ccc(CC([O-])O)cc1, 360.0
4-aminophenyl: Cc1ccc(CC(O)(O)c2ccc(N)cc2)cc1, Cc1ccc(CC([O-])(O)c2ccc(N)cc2)cc1, 355.7